Calculated vibrations (gas phase, harmonic)

Cc1snnc1S[C@@](C)(Oc1cnc(C)n1C)P(C)C, C12H19N4OPS2

Vibrational wavenumbers, cm⁻¹: 25, 36, 54, 57, 71, 80, 88, 100, 119, 130, 135, 148, 180, 186, 201, 206, 232, 235, 242, 256, 262, 271, 291, 310, 313, 335, 358, 365, 404, 434, 482, 522, 541, 568, 584, 610, 653, 665, 684, 689, 698, 729, 734, 751, 793, 797, 822, 833, 879, 889, 904, 920, 966, 980, 1013, 1062, 1064, 1074, 1092, 1100, 1149, 1154, 1157, 1164, 1194, 1244, 1262, 1304, 1310, 1315, 1329, 1404, 1405, 1411, 1418, 1447, 1465, 1468, 1473, 1474, 1478, 1482, 1489, 1490, 1492, 1505, 1506, 1512, 1515, 1523, 1564, 1603, 3034, 3034, 3035, 3045, 3048, 3049, 3093, 3116, 3120, 3121, 3122, 3124, 3133, 3139, 3142, 3151, 3156, 3160, 3265
Zero-point energy: 802 kJ/mol
Entropy at 298.15 K (vibrations below 60 cm^-1 counted as 60): 667.1 J/(mol K)
Rotational constants (GHz): 0.296, 0.279, 0.168

Cc1snnc1SCC(=O)O, C5H6N2O2S2

Vibrational wavenumbers, cm⁻¹: 31, 80, 98, 110, 147, 188, 202, 243, 281, 367, 434, 444, 533, 569, 602, 676, 688, 703, 785, 808, 848, 893, 912, 930, 1055, 1084, 1153, 1184, 1256, 1275, 1299, 1311, 1422, 1443, 1448, 1484, 1496, 1518, 1829, 3047, 3080, 3118, 3142, 3157, 3447
Zero-point energy: 304 kJ/mol
Entropy at 298.15 K (vibrations below 60 cm^-1 counted as 60): 439.1 J/(mol K)
Rotational constants (GHz): 1.806, 0.519, 0.416

Cl/C(=C/N1CNCCC[C@@H]2CCCC[C@@H]21)n1cnnn1, C13H21ClN6

Vibrational wavenumbers, cm⁻¹: 30, 46, 62, 85, 91, 132, 137, 164, 172, 181, 214, 259, 271, 280, 298, 341, 369, 377, 386, 398, 412, 471, 492, 529, 536, 571, 605, 638, 674, 712, 729, 763, 786, 807, 825, 855, 861, 876, 877, 914, 923, 933, 938, 954, 970, 983, 995, 1015, 1024, 1050, 1063, 1082, 1092, 1106, 1107, 1120, 1147, 1160, 1176, 1201, 1202, 1207, 1226, 1228, 1263, 1270, 1285, 1290, 1313, 1315, 1332, 1345, 1350, 1355, 1369, 1372, 1383, 1387, 1389, 1399, 1407, 1417, 1429, 1448, 1467, 1482, 1489, 1494, 1497, 1504, 1507, 1509, 1514, 1534, 1552, 1703, 2968, 3011, 3020, 3021, 3024, 3029, 3031, 3040, 3042, 3071, 3075, 3081, 3083, 3084, 3085, 3089, 3095, 3156, 3169, 3293, 3541
Zero-point energy: 924 kJ/mol
Entropy at 298.15 K (vibrations below 60 cm^-1 counted as 60): 560.7 J/(mol K)
Rotational constants (GHz): 0.544, 0.191, 0.186